Conformers (calculated, isolated molecules, atoms numbered as in the SMILES, hydrogens last, machine-learned potential, ±0.1 kcal/mol)

NC(=O)c1ccncc1C(N)=O

| conformer | shape | energy above the lowest (kcal/mol) |
| --- | --- | --- |
| 1 | H13-N1-C2-O3 -2°; N1-C2-C4-C5 149°; C8-C9-C10-N11 52°; C9-C10-N11-H18 11°; hydrogen bond N1-H···O12 1.85 Å | 0.00 |
| 2 | H13-N1-C2-O3 5°; N1-C2-C4-C5 -57°; C8-C9-C10-N11 -149°; C9-C10-N11-H18 -3°; hydrogen bond N11-H···O3 1.89 Å | 0.83 |
| 3 | H13-N1-C2-O3 -159°; N1-C2-C4-C5 64°; C8-C9-C10-N11 42°; C9-C10-N11-H18 173° | 2.71 |

COC(=O)c1cc2ccc(Cl)cc2o1

| conformer | shape | energy above the lowest (kcal/mol) |
| --- | --- | --- |
| 1 | C1-O2-C3-O4 0°; O2-C3-C5-C6 180° | 0.00 |
| 2 | C1-O2-C3-O4 0°; O2-C3-C5-C6 0° | 0.19 |